Conformers, calculated (gas phase, atoms numbered as in the SMILES, hydrogens last, ±0.1 kcal/mol)

**N#Cc1ccc(CC(=O)OC(=O)CC(=O)O)cc1**

conformer: shape, ΔE (kcal/mol)
- 1: C5-C6-C7-C8 83°; C6-C7-C8-O9 9°; C7-C8-O10-C11 156°; C8-O10-C11-O12 157°; O10-C11-C13-C14 -46°, 0.00
- 2: C5-C6-C7-C8 95°; C6-C7-C8-O9 -109°; C7-C8-O10-C11 159°; C8-O10-C11-O12 159°; O10-C11-C13-C14 -47°, 0.79
- 3: C5-C6-C7-C8 82°; C6-C7-C8-O9 -46°; C7-C8-O10-C11 -60°; C8-O10-C11-O12 -13°; O10-C11-C13-C14 -79°, 0.82
- 4: C5-C6-C7-C8 -106°; C6-C7-C8-O9 -147°; C7-C8-O10-C11 -167°; C8-O10-C11-O12 -160°; O10-C11-C13-C14 48°, 1.10

**O/N=C(/CBr)Oc1ccccc1**

- 1: H13-O1-N2-C3 180°; N2-C3-C4-Br5 -114°; N2-C3-O6-C7 55°; C3-O6-C7-C8 -156°, 0.00
- 2: H13-O1-N2-C3 -180°; N2-C3-C4-Br5 -113°; N2-C3-O6-C7 -146°; C3-O6-C7-C8 -127°, 0.37
- 3: H13-O1-N2-C3 1°; N2-C3-C4-Br5 114°; N2-C3-O6-C7 142°; C3-O6-C7-C8 131°, 0.75

**O/N=C(\CBr)Oc1ccccc1**

- 1: H13-O1-N2-C3 -178°; N2-C3-C4-Br5 96°; N2-C3-O6-C7 -8°; C3-O6-C7-C8 -82°, 0.00
- 2: H13-O1-N2-C3 178°; N2-C3-C4-Br5 -101°; N2-C3-O6-C7 -124°; C3-O6-C7-C8 36°, 1.70
- 3: H13-O1-N2-C3 177°; N2-C3-C4-Br5 -108°; N2-C3-O6-C7 -131°; C3-O6-C7-C8 48°, 1.78